# Vibrations, computed (gas phase, harmonic)

## NC/C=C\[C@@H](O)c1ccco1, C8H11NO2

Frequencies (harmonic, cm-1): 42, 47, 100, 134, 198, 208, 238, 307, 359, 415, 450, 510, 610, 636, 668, 740, 741, 762, 809, 832, 879, 893, 898, 924, 959, 986, 1006, 1020, 1065, 1080, 1098, 1120, 1174, 1184, 1240, 1245, 1250, 1317, 1320, 1327, 1406, 1419, 1435, 1493, 1525, 1560, 1649, 1658, 1692, 2968, 3030, 3075, 3162, 3183, 3260, 3285, 3293, 3489, 3553, 3577
Zero-point energy: 115.1 kcal/mol
Entropy at 298.15 K (vibrations below 60 cm^-1 counted as 60): 423.7 J/(mol K)
Rotational constants (GHz): 3.052, 0.580, 0.515

## CC(C)COCC=O, C6H12O2

Frequencies (harmonic, cm-1): 45, 62, 100, 105, 146, 221, 245, 269, 293, 403, 421, 469, 585, 752, 851, 930, 936, 969, 991, 1040, 1091, 1112, 1174, 1181, 1199, 1214, 1251, 1287, 1331, 1357, 1380, 1405, 1408, 1421, 1446, 1490, 1496, 1498, 1511, 1520, 1524, 1791, 2956, 2968, 2989, 3008, 3029, 3029, 3031, 3043, 3100, 3105, 3117, 3132
Zero-point energy: 109.3 kcal/mol
Entropy at 298.15 K (vibrations below 60 cm^-1 counted as 60): 413.7 J/(mol K)
Rotational constants (GHz): 6.455, 0.741, 0.692

## C=CC(C=C)OC(=O)COC(C)=O, C9H12O4

Frequencies (harmonic, cm-1): 23, 41, 50, 62, 86, 86, 102, 110, 147, 243, 283, 307, 338, 350, 360, 420, 475, 572, 586, 600, 656, 668, 701, 755, 858, 904, 943, 948, 959, 985, 1010, 1012, 1017, 1041, 1060, 1073, 1127, 1134, 1175, 1229, 1280, 1305, 1307, 1317, 1325, 1365, 1408, 1423, 1453, 1463, 1468, 1481, 1488, 1692, 1698, 1812, 1824, 3068, 3077, 3090, 3144, 3150, 3151, 3160, 3169, 3172, 3184, 3245, 3257
Zero-point energy: 125.0 kcal/mol
Entropy at 298.15 K (vibrations below 60 cm^-1 counted as 60): 510.5 J/(mol K)
Rotational constants (GHz): 1.567, 0.414, 0.358

## O=C(O)C[C@@H]1O[C@H]1CF, C5H7FO3

Frequencies (harmonic, cm-1): 34, 49, 112, 118, 186, 284, 351, 394, 490, 527, 532, 638, 660, 806, 888, 904, 957, 1023, 1052, 1088, 1115, 1142, 1168, 1183, 1228, 1281, 1284, 1308, 1354, 1414, 1435, 1468, 1500, 1536, 1814, 3063, 3066, 3110, 3122, 3140, 3147, 3771
Zero-point energy: 76.8 kcal/mol
Entropy at 298.15 K (vibrations below 60 cm^-1 counted as 60): 398.2 J/(mol K)
Rotational constants (GHz): 3.972, 0.738, 0.660